## Conformers, calculated (gas phase, atoms numbered as in the SMILES, hydrogens last, ±0.1 kcal/mol)

### N#CCCC(=O)NC[C@@H]1CO1

| conformer | shape | ΔE (kcal/mol) |
| --- | --- | --- |
| 1 | C2-C3-C4-C5 65°; C3-C4-C5-O6 50°; C4-C5-N7-C8 174°; C5-N7-C8-C9 -121°; N7-C8-C9-C10 33° | 0.00 |
| 2 | C2-C3-C4-C5 176°; C3-C4-C5-O6 -24°; C4-C5-N7-C8 174°; C5-N7-C8-C9 -110°; N7-C8-C9-C10 30° | 1.26 |
| 3 | C2-C3-C4-C5 -178°; C3-C4-C5-O6 9°; C4-C5-N7-C8 -174°; C5-N7-C8-C9 97°; N7-C8-C9-C10 140° | 1.60 |
| 4 | C2-C3-C4-C5 -175°; C3-C4-C5-O6 21°; C4-C5-N7-C8 -173°; C5-N7-C8-C9 108°; N7-C8-C9-C10 139° | 1.65 |
| 5 | C2-C3-C4-C5 70°; C3-C4-C5-O6 47°; C4-C5-N7-C8 -178°; C5-N7-C8-C9 119°; N7-C8-C9-C10 138° | 1.85 |

### O=Cc1c[nH]c([N+](=O)[O-])n1

| conformer | shape | ΔE (kcal/mol) |
| --- | --- | --- |
| 1 | O1-C2-C3-C4 0°; N5-C6-N7-O8 -179° | 0.00 |
| 2 | O1-C2-C3-C4 180°; N5-C6-N7-O8 0° | 3.40 |